**Enthalpies of isomers, computed (gas phase, 298.15 K)**

C15H15ClN6O (±4 kJ/mol)

isomer                                   relative enthalpy (kJ/mol)
CN[C@@H](Cc1cccc(Cl)c1NO)c1nnc2cccnc2n1  223
COc1cc(Cc2ccn[nH]2)c(CNc2ncncn2)cc1Cl    0

C9H14O (±0.8 kJ/mol)

isomer                      relative enthalpy (kJ/mol)
C=C[C@@H]1C[C@@H](C)CCC1=O  4
C=C[C@@H]1C[C@H](C)CCC1=O   0

C9H16ClF2NO (±3 kJ/mol)

isomer                                       relative enthalpy (kJ/mol)
CCO[C@@]1(Cl)C[C@H](C(F)F)CCCN1              39
CC(C)[C@@H]1CC[C@@](F)(Cl)[C@H](F)[C@]1(N)O  0

C6H13ClO3S (±2 kJ/mol)

isomer                     relative enthalpy (kJ/mol)
COC[C@@H](Cl)CCS(C)(=O)=O  20
CS(=O)(=O)[C@@H](Cl)CCCCO  0

C10H13NO2 (±1 kJ/mol)

isomer                        relative enthalpy (kJ/mol)
C=C[C@@H](C#CC)O/C=C/NC(C)=O  15
C=C[C@@H](C#CC)O/C=C\NC(C)=O  0

C4H9FN2O (±0.8 kJ/mol)

isomer           relative enthalpy (kJ/mol)
CN(C)/C(CF)=N\O  5
CN(C)/C(CF)=N/O  0

C9H12S3 (±2 kJ/mol)

isomer              relative enthalpy (kJ/mol)
c1csc(CSSCC2CC2)c1  98
CSCSSCc1ccccc1      0

C10H20OS (±0.9 kJ/mol)

isomer                     relative enthalpy (kJ/mol)
CC[C@@]1(CO)CCSCC[C@@H]1C  3
CC[C@@]1(CO)CCSCC[C@H]1C   0